## Computed heats of reaction (gas phase, 298.15 K, ±3 kJ/mol)

reaction	heat of reaction (kJ/mol)	Gibbs energy of reaction (kJ/mol)
OB(O)c1cc(O)n[nH]1 + O[N+](=O)[O-] (nitric acid) ⇌ O=[N+]([O-])c1c(O)n[nH]c1B(O)O + O (water)	-145	-133
OB(O)c1cc(O)n[nH]1 + ClCl (chlorine) ⇌ OB(O)c1[nH]nc(O)c1Cl + Cl (hydrogen chloride)	-115	-112
OB(O)c1cc[nH]n1 + O[N+](=O)[O-] (nitric acid) ⇌ O=[N+]([O-])c1cc(B(O)O)n[nH]1 + O (water)	-109	-103
OB(O)c1cc[nH]n1 + ClCl (chlorine) ⇌ OB(O)c1n[nH]cc1Cl + Cl (hydrogen chloride)	-104	-102
OB(O)c1cc[nH]n1 + O[N+](=O)[O-] (nitric acid) ⇌ O=[N+]([O-])c1c[nH]nc1B(O)O + O (water)	-116	-107
OB(O)c1cc[nH]n1 + ClCl (chlorine) ⇌ OB(O)c1cc(Cl)[nH]n1 + Cl (hydrogen chloride)	-109	-107
OB(O)c1ccn[nH]1 + ClCl (chlorine) ⇌ OB(O)c1[nH]ncc1Cl + Cl (hydrogen chloride)	-119	-116
OB(O)c1ccn[nH]1 + ClCl (chlorine) ⇌ OB(O)c1cc(Cl)n[nH]1 + Cl (hydrogen chloride)	-115	-113
OB(O)c1ccn[nH]1 + O[N+](=O)[O-] (nitric acid) ⇌ O=[N+]([O-])c1cn[nH]c1B(O)O + O (water)	-137	-128
OB(O)c1ccn[nH]1 + O[N+](=O)[O-] (nitric acid) ⇌ O=[N+]([O-])c1cc(B(O)O)[nH]n1 + O (water)	-110	-105
OCCc1cc(S)[nH]n1 + ClCl (chlorine) ⇌ OCC(Cl)c1cc(S)[nH]n1 + Cl (hydrogen chloride)	-122	-119
OCCc1cc(S)[nH]n1 + C (methane) ⇌ CCc1cc(S)[nH]n1 + CO (methanol)	33	21
OCCc1cc(S)[nH]n1 ⇌ C=Cc1cc(S)[nH]n1 + O (water)	35	-13
OCCc1cc(S)[nH]n1 + ClCl (chlorine) ⇌ OCCc1n[nH]c(S)c1Cl + Cl (hydrogen chloride)	-111	-110
OCCc1cc(S)[nH]n1 ⇌ O=CCc1cc(S)[nH]n1 + [H][H] (hydrogen)	83	43
OCCc1cc(S)[nH]n1 + O[N+](=O)[O-] (nitric acid) ⇌ O=[N+]([O-])c1c(CCO)n[nH]c1S + O (water)	-120	-112
OCCc1cc(S)[nH]n1 + ClCl (chlorine) ⇌ OC(Cl)Cc1cc(S)[nH]n1 + Cl (hydrogen chloride)	-147	-143
OCCc1cc(S)[nH]n1 + C (methane) ⇌ CCO (ethanol) + Cc1cc(S)[nH]n1	19	6
OCCc1cc[nH]n1 + ClCl (chlorine) ⇌ OC(Cl)Cc1cc[nH]n1 + Cl (hydrogen chloride)	-147	-144
OCCc1cc[nH]n1 ⇌ O=CCc1cc[nH]n1 + [H][H] (hydrogen)	81	40
OCCc1cc[nH]n1 + O[N+](=O)[O-] (nitric acid) ⇌ O=[N+]([O-])c1c[nH]nc1CCO + O (water)	-117	-111
OCCc1cc[nH]n1 + O[N+](=O)[O-] (nitric acid) ⇌ O=[N+]([O-])c1cc(CCO)n[nH]1 + O (water)	-108	-102
OCCc1cc[nH]n1 ⇌ C=Cc1cc[nH]n1 + O (water)	36	-12
OCCc1cc[nH]n1 + ClCl (chlorine) ⇌ OCC(Cl)c1cc[nH]n1 + Cl (hydrogen chloride)	-123	-120
OCCc1cc[nH]n1 + ClCl (chlorine) ⇌ OCCc1cc(Cl)[nH]n1 + Cl (hydrogen chloride)	-110	-108
OCc1cc(C(F)(F)F)[nH]n1 + ClCl (chlorine) ⇌ OCc1n[nH]c(C(F)(F)F)c1Cl + Cl (hydrogen chloride)	-104	-102
OCc1cc(C(F)(F)F)[nH]n1 ⇌ O=Cc1cc(C(F)(F)F)[nH]n1 + [H][H] (hydrogen)	66	31
OCc1cc(C(F)(F)F)[nH]n1 + ClCl (chlorine) ⇌ OC(Cl)c1cc(C(F)(F)F)[nH]n1 + Cl (hydrogen chloride)	-137	-132
OCc1cc(C(F)(F)F)[nH]n1 + O[N+](=O)[O-] (nitric acid) ⇌ O=[N+]([O-])c1c(CO)n[nH]c1C(F)(F)F + O (water)	-105	-94
OCc1cc(C(F)(F)F)[nH]n1 + C (methane) ⇌ Cc1cc(CO)n[nH]1 + FC(F)F (fluoroform)	3	-7